Calculated conformers of CSC/C=N\COC(C)=O (gas phase, atoms numbered as in the SMILES, hydrogens last, ±0.1 kcal/mol):

conformer: shape | ΔE (kcal/mol)
1: C1-S2-C3-C4 67°; S2-C3-C4-N5 -115°; C4-N5-C6-O7 167°; N5-C6-O7-C8 -78°; C6-O7-C8-C9 175° | 0.00
2: C1-S2-C3-C4 -60°; S2-C3-C4-N5 -70°; C4-N5-C6-O7 -133°; N5-C6-O7-C8 78°; C6-O7-C8-C9 -176° | 1.55
3: C1-S2-C3-C4 -179°; S2-C3-C4-N5 -78°; C4-N5-C6-O7 -130°; N5-C6-O7-C8 80°; C6-O7-C8-C9 -176° | 1.83
4: C1-S2-C3-C4 -67°; S2-C3-C4-N5 117°; C4-N5-C6-O7 65°; N5-C6-O7-C8 179°; C6-O7-C8-C9 -179° | 2.70
5: C1-S2-C3-C4 65°; S2-C3-C4-N5 -127°; C4-N5-C6-O7 71°; N5-C6-O7-C8 176°; C6-O7-C8-C9 -179° | 2.96